**Electron affinities of radicals (calculated, isolated molecules, 298.15 K, from a machine-learned potential, ±0.5 kcal/mol)**

radical: anion, electron affinity (kcal/mol)
- C#CCC(C[NH])CCc1ccccc1: C#CCC(C[NH-])CCc1ccccc1, 27.3
- CC(=O)[C]1CCC(C(C)=O)C1: CC(=O)[C-]1CCC(C(C)=O)C1, 40.1
- CC1[CH]C(=O)N(Cl)CC1: CC1[CH-]C(=O)N(Cl)CC1, 42.9
- COC(=O)N1CC(C(C)C)[CH]C1=O: COC(=O)N1CC(C(C)C)[CH-]C1=O, 46.5
- [NH]c1cccc(C(=O)CCl)c1: [NH-]c1cccc(C(=O)CCl)c1, 50.1
- Nc1cccc(C(=O)[CH]Cl)c1: Nc1cccc(C(=O)[CH-]Cl)c1, 51.4
- [CH2]C(=O)C1CCC(C(C)=O)C1: [CH2-]C(=O)C1CCC(C(C)=O)C1, 51.4
- O=C([CH]CO)c1cccc(C2CC2)c1: O=C([CH-]CO)c1cccc(C2CC2)c1, 53.8
- [O]CCC(=O)c1cccc(C2CC2)c1: O=C(CC[O-])c1cccc(C2CC2)c1, 59.7
- [CH2]S(=O)(=O)c1ncccc1C=O: [CH2-]S(=O)(=O)c1ncccc1C=O, 62.3
- C[Si](C)(C)c1ccnc([O])c1: C[Si](C)(C)c1ccnc([O-])c1, 63.6
- CSC1=C[N]C(C(F)(F)F)=N1: CSc1c[n-]c(C(F)(F)F)n1, 71.2
- [C]#CCC(CN)CCc1ccccc1: [C-]#CCC(CN)CCc1ccccc1, 72.8